# Calculated enthalpies of isomers of C12H20N4OS (isolated molecules, 298.15 K, ±0.03 eV)

isomer	ΔH relative to the lowest isomer listed (eV)
CCO[C@H]1CNCS[C@H](CCc2cnncn2)C1	1.539
CN[C@H]1C[C@@H]2CCSC[C@]2(OCc2ncn[nH]2)C1	0.000